Bond strengths of CS(=O)(=O)CC(=O)Nc1cccc(CN)c1 (computed, gas phase, 298.15 K, machine-learned potential, ±0.03 eV):

| bond | radicals formed | bond dissociation enthalpy (eV) |
| --- | --- | --- |
| C-S | C[S](=O)=O + [CH2]C(=O)Nc1cccc(CN)c1 | 2.984 |
| C-N | [CH2]c1cccc(NC(=O)CS(C)(=O)=O)c1 + amino radical, [NH2] | 3.186 |
| C-S | methyl radical, [CH3] + NCc1cccc(NC(=O)C[S](=O)=O)c1 | 3.232 |
| C-H | CS(=O)(=O)CC(=O)Nc1cccc([CH]N)c1 + hydrogen atom, [H] | 3.482 |
| C-N | CS(=O)(=O)C[C]=O + [NH]c1cccc(CN)c1 | 3.844 |
| C-C | [CH2]S(C)(=O)=O + NCc1cccc(N[C]=O)c1 | 3.943 |
| C-C | CS(=O)(=O)CC(=O)Nc1c[c]ccc1 + [CH2]N | 4.144 |
| C-H | CS(=O)(=O)[CH]C(=O)Nc1cccc(CN)c1 + hydrogen atom, [H] | 4.310 |
| N-H | CS(=O)(=O)CC(=O)Nc1cccc(C[NH])c1 + hydrogen atom, [H] | 4.334 |
| N-H | CS(=O)(=O)CC(=O)[N]c1cccc(CN)c1 + hydrogen atom, [H] | 4.345 |
| C-H | [CH2]S(=O)(=O)CC(=O)Nc1cccc(CN)c1 + hydrogen atom, [H] | 4.554 |
| C-H | CS(=O)(=O)CC(=O)Nc1c[c]cc(CN)c1 + hydrogen atom, [H] | 4.884 |
| C-H | CS(=O)(=O)CC(=O)Nc1[c]c(CN)ccc1 + hydrogen atom, [H] | 4.896 |
| C-H | CS(=O)(=O)CC(=O)Nc1cc[c]c(CN)c1 + hydrogen atom, [H] | 4.913 |
| C-N | CS(=O)(=O)CC([NH])=O + NCc1c[c]ccc1 | 4.921 |
| C-H | CS(=O)(=O)CC(=O)Nc1[c]ccc(CN)c1 + hydrogen atom, [H] | 4.928 |